Geometry and vibrations of NN[C@]12CCC[C@H]1CNCC[C@H](Br)N2, C9H19BrN4 (computed, isolated molecules, Å, at the energy minimum):

33
NN[C@]12CCC[C@H]1CNCC[C@H](Br)N2
N -2.42 -0.88 2.00
N -2.05 -0.86 0.62
C -0.61 -0.67 0.44
C 0.28 -1.66 1.23
C 0.99 -0.84 2.31
C 1.14 0.54 1.65
C -0.21 0.74 0.97
C -0.29 1.90 -0.02
N 0.75 1.95 -1.06
C 0.34 1.53 -2.40
C 0.86 0.14 -2.78
C 0.79 -0.80 -1.60
Br 1.43 -2.61 -2.28
N -0.47 -0.87 -1.00
H -2.36 -1.81 2.38
H -3.38 -0.57 2.06
H -2.28 -1.75 0.18
H 1.01 -2.11 0.55
H -0.31 -2.48 1.63
H 1.94 -1.28 2.61
H 0.35 -0.75 3.19
H 1.36 1.33 2.37
H 1.95 0.53 0.92
H -0.93 0.95 1.75
H -1.29 1.90 -0.47
H -0.21 2.81 0.57
H 1.12 2.88 -1.10
H 0.72 2.25 -3.13
H -0.75 1.56 -2.48
H 1.89 0.20 -3.11
H 0.27 -0.26 -3.61
H 1.57 -0.58 -0.88
H -1.21 -0.44 -1.52

Frequencies (harmonic, cm-1): 60, 91, 97, 146, 164, 176, 192, 221, 231, 269, 280, 298, 321, 360, 430, 445, 460, 476, 497, 535, 563, 624, 651, 690, 723, 738, 825, 838, 849, 853, 891, 900, 936, 954, 978, 1005, 1021, 1042, 1049, 1096, 1098, 1133, 1150, 1159, 1161, 1199, 1204, 1220, 1224, 1250, 1269, 1285, 1307, 1312, 1322, 1328, 1346, 1352, 1364, 1371, 1380, 1390, 1405, 1423, 1476, 1487, 1490, 1495, 1498, 1502, 1507, 1515, 1521, 1676, 2980, 2987, 3041, 3047, 3051, 3053, 3058, 3059, 3072, 3090, 3097, 3111, 3113, 3177, 3458, 3475, 3578, 3588, 3592
Zero-point energy: 774.1 kJ/mol
Entropy at 298.15 K (vibrations below 60 cm^-1 counted as 60): 487.9 J/(mol K)
Rotational constants (GHz): 0.687, 0.388, 0.314